**Calculated electron affinities of radicals (gas phase, 298.15 K, ±0.6 kcal/mol)**

radical: anion; electron affinity (kcal/mol)
CC(C)c1cccc(C(=O)O[CH]S(C)(=O)=O)c1: CC(C)c1cccc(C(=O)O[CH-]S(C)(=O)=O)c1; 52.1
[CH2]S(=O)(=O)COC(=O)c1cccc(C(C)C)c1: [CH2-]S(=O)(=O)COC(=O)c1cccc(C(C)C)c1; 58.7
[O]C(=O)Cc1cc(Cc2ccccc2)on1: O=C([O-])Cc1cc(Cc2ccccc2)on1; 86.9
O=C(O)[CH]c1cc(Cc2ccccc2)on1: O=C(O)[CH-]c1cc(Cc2ccccc2)on1; 55.2
CSCOC(=O)[C](C)N: CSCOC(=O)[C-](C)N; 28.7
CSCOC(=O)C(C)[NH]: CSCOC(=O)C(C)[NH-]; 35.0
[CH2]S(=O)(=O)c1cc(CC)ccn1: [CH2-]S(=O)(=O)c1cc(CC)ccn1; 53.8
[CH2]C(=O)OCOC(=O)CC(F)(F)F: [CH2-]C(=O)OCOC(=O)CC(F)(F)F; 54.6
CC(=O)OCOC(=O)[CH]C(F)(F)F: CC(=O)OCOC(=O)[CH-]C(F)(F)F; 70.9
CCc1ccc2c(c1)[N]C=C2C=O: CCc1ccc2c(C=O)c[n-]c2c1; 72.4
[CH2]C(=O)Oc1cccnc1O: [CH2-]C(=O)Oc1cccnc1O; 62.4
CC(=O)Oc1cccnc1[O]: CC(=O)Oc1cccnc1[O-]; 70.0
[O]Cc1ccsc1: [O-]Cc1ccsc1; 49.5